Vibrations, computed (gas phase, harmonic)

N#Cc1nccc(S(=O)(=O)N[C@H]2CN[C@@H]3CCCCC[C@@H]32)n1, C14H19N5O2S:

Vibrational wavenumbers, cm⁻¹: 17, 20, 25, 38, 75, 112, 123, 138, 142, 163, 204, 220, 229, 269, 280, 297, 318, 330, 349, 356, 378, 407, 442, 471, 491, 506, 515, 527, 544, 550, 580, 609, 644, 673, 712, 731, 739, 805, 817, 833, 861, 873, 876, 881, 912, 928, 958, 982, 1000, 1003, 1005, 1017, 1021, 1042, 1061, 1066, 1098, 1108, 1119, 1131, 1141, 1174, 1180, 1188, 1210, 1221, 1228, 1233, 1237, 1255, 1280, 1295, 1297, 1306, 1315, 1326, 1354, 1370, 1382, 1389, 1392, 1392, 1399, 1404, 1406, 1412, 1446, 1454, 1464, 1487, 1490, 1491, 1502, 1508, 1520, 1594, 1598, 2297, 2986, 3013, 3014, 3017, 3019, 3023, 3027, 3060, 3061, 3068, 3069, 3073, 3079, 3112, 3139, 3194, 3235, 3541, 3564
Zero-point energy: 9.147 eV
Entropy at 298.15 K (vibrations below 60 cm^-1 counted as 60): 597.5 J/(mol K)
Rotational constants (GHz): 0.482, 0.148, 0.129

N#Cc1nccn1/C=N/O, C5H4N4O:

Vibrational wavenumbers, cm⁻¹: 90, 106, 137, 172, 197, 354, 388, 405, 420, 478, 589, 616, 633, 699, 782, 863, 894, 934, 937, 1019, 1091, 1147, 1189, 1297, 1320, 1403, 1431, 1469, 1510, 1548, 1713, 2289, 3179, 3272, 3303, 3844
Zero-point energy: 2.586 eV
Entropy at 298.15 K (vibrations below 60 cm^-1 counted as 60): 386.0 J/(mol K)
Rotational constants (GHz): 2.021, 1.074, 0.701

N#Cc1nccn1/C=N\O, C5H4N4O:

Vibrational wavenumbers, cm⁻¹: 47, 130, 144, 183, 241, 314, 423, 464, 517, 565, 589, 636, 652, 704, 784, 872, 891, 897, 926, 966, 1088, 1149, 1184, 1304, 1358, 1378, 1433, 1440, 1493, 1555, 1730, 2288, 3224, 3273, 3339, 3836
Zero-point energy: 2.605 eV
Entropy at 298.15 K (vibrations below 60 cm^-1 counted as 60): 381.8 J/(mol K)
Rotational constants (GHz): 2.163, 1.169, 0.759

N#Cc1nccnc1NCc1nccc2nn[nH]c12, C11H8N8:

Vibrational wavenumbers, cm⁻¹: 23, 29, 68, 111, 126, 133, 167, 205, 217, 253, 292, 310, 405, 440, 460, 474, 481, 517, 526, 578, 595, 598, 603, 610, 627, 675, 725, 748, 757, 804, 807, 846, 859, 891, 896, 967, 981, 982, 1014, 1056, 1063, 1085, 1099, 1111, 1167, 1212, 1223, 1253, 1281, 1292, 1310, 1322, 1365, 1372, 1384, 1413, 1430, 1464, 1473, 1501, 1521, 1566, 1585, 1634, 1637, 1657, 2272, 3076, 3139, 3184, 3196, 3219, 3226, 3540, 3617
Zero-point energy: 5.315 eV
Entropy at 298.15 K (vibrations below 60 cm^-1 counted as 60): 504.0 J/(mol K)
Rotational constants (GHz): 0.698, 0.263, 0.211

N#Cc1nccnc1S(=O)(=O)c1ccccc1, C11H7N3O2S:

Vibrational wavenumbers, cm⁻¹: 24, 42, 62, 94, 138, 166, 178, 202, 240, 292, 314, 320, 376, 408, 426, 448, 487, 522, 563, 576, 592, 613, 620, 669, 701, 736, 770, 806, 854, 866, 886, 956, 1001, 1001, 1014, 1018, 1045, 1072, 1100, 1101, 1121, 1178, 1192, 1197, 1203, 1237, 1277, 1327, 1350, 1398, 1410, 1466, 1481, 1515, 1572, 1589, 1630, 1634, 2289, 3190, 3191, 3200, 3206, 3208, 3214, 3220
Zero-point energy: 4.513 eV
Entropy at 298.15 K (vibrations below 60 cm^-1 counted as 60): 493.3 J/(mol K)
Rotational constants (GHz): 0.683, 0.364, 0.333

N#Cc1ncnc(Cc2ccn(C(=O)Nc3cc(Cl)ccn3)c2)n1, C15H10ClN7O:

Vibrational wavenumbers, cm⁻¹: 9, 14, 17, 35, 51, 60, 79, 126, 132, 137, 158, 182, 191, 215, 240, 287, 312, 338, 348, 393, 394, 420, 455, 460, 500, 520, 551, 570, 591, 604, 616, 626, 649, 672, 691, 728, 752, 762, 767, 787, 824, 837, 861, 864, 877, 908, 933, 943, 964, 986, 994, 998, 1007, 1008, 1016, 1104, 1115, 1124, 1126, 1138, 1197, 1231, 1268, 1276, 1284, 1291, 1299, 1309, 1339, 1357, 1377, 1403, 1440, 1450, 1456, 1480, 1492, 1532, 1562, 1579, 1596, 1617, 1628, 1636, 1782, 2298, 3071, 3139, 3188, 3202, 3230, 3250, 3264, 3274, 3285, 3636
Zero-point energy: 6.557 eV
Entropy at 298.15 K (vibrations below 60 cm^-1 counted as 60): 620.6 J/(mol K)
Rotational constants (GHz): 0.598, 0.069, 0.066